Bond strengths of C#Cc1cc(S(C)(=O)=O)n[nH]1 (calculated, isolated molecules, 298.15 K, from a machine-learned potential, ±2 kJ/mol)

bond: radicals formed, bond dissociation enthalpy (kJ/mol)
- C-C: [C]#C + CS(=O)(=O)c1c[c][nH]n1, 610
- C-H: [C]#Cc1cc(S(C)(=O)=O)n[nH]1 + [H], 544
- C-H: C#Cc1[c]c(S(C)(=O)=O)n[nH]1 + [H], 516
- N-H: C#CC1=CC(S(C)(=O)=O)=N[N]1 + [H], 442
- C-H: C#Cc1cc(S([CH2])(=O)=O)n[nH]1 + [H], 436
- C-S: C#Cc1c[c]n[nH]1 + C[S](=O)=O, 350
- C-S: C#Cc1cc([S](=O)=O)n[nH]1 + [CH3], 314